## Bonds broken and formed, calculated (gas phase, 298.15 K, bond dissociation enthalpies in kcal/mol, from a machine-learned potential, ±0.5 kcal/mol)

N#CCNC(=O)C(N)S + methane (C) → CC(N)C(=O)NCC#N + hydrogen sulfide (S): ΔH -2.4 kcal/mol
  broken: C-S in N#CCNC(=O)C(N)S 61.8, C-H in methane (C) 104.7
  formed: C-C in CC(N)C(=O)NCC#N 78.0, S-H in hydrogen sulfide (S) 90.9